Electron affinities of radicals, calculated (gas phase, 298.15 K, from a machine-learned potential, ±0.5 kcal/mol)

radical                 anion                    electron affinity (kcal/mol)
CC(C)C1CC[N]O1          CC(C)C1CC[N-]O1          7.9
N=C([CH]C(N)=O)C(N)=O   N=C([CH-]C(N)=O)C(N)=O   57.7
[NH]C(=O)CC(=N)C(N)=O   N=C(CC([NH-])=O)C(N)=O   84.0
[NH]C(=O)C(=N)CC(N)=O   N=C(CC(N)=O)C([NH-])=O   87.3
[CH2]C(=O)C(C)=CC(N)=O  [CH2-]C(=O)C(C)=CC(N)=O  61.3
CC(=O)C(C)=CC([NH])=O   CC(=O)C(C)=CC([NH-])=O   76.0
CCCS[CH]C=O             CCCS[CH-]C=O             46.2
CP(C)[CH]C#N            CP(C)[CH-]C#N            46.5
[C]#Cc1coc(OC)n1        [C-]#Cc1coc(OC)n1        72.8